Calculated isomers (isolated molecules, 298.15 K, from a machine-learned potential, ±0.2 kcal/mol):

C15H12ClNO:

isomer: enthalpy above the lowest of these (kcal/mol)
- O=C[C@H](/C=C\c1ccc(Cl)cc1)c1ccncc1: 1.3
- O=C[C@H](/C=C/c1ccc(Cl)cc1)c1ccncc1: 0.0

C5H7NO5S:

- CS(=O)(=O)[C@H]1C(=O)N[C@H]1C(=O)O: 2.1
- CS(=O)(=O)[C@H]1C(=O)N[C@@H]1C(=O)O: 0.0

C13H9F3O:

- C#CCC(=O)/C=C\c1ccc(C(F)(F)F)cc1: 5.3
- C#CCC(=O)/C=C/c1ccc(C(F)(F)F)cc1: 0.0

C7H11NO2S:

- C=CC/C=N\OC(=O)CSC: 0.6
- C=CC/C=N/OC(=O)CSC: 0.0